A distorted molecule, computed positions (Å), displacements from the relaxed shape (Å), forces (eV/Å, ±0.009) and work on the way back, half of force times distance (eV). Atoms in the order of the SMILES, hydrogens last

N#CCC[C@H](CC=O)c1ccccc1:

atom x y z dx dy dz Fx Fy Fz work
N1 1.19 -0.65 3.87 0.11 -0.02 0.14 -0.22 0.59 -0.87 0.08
C2 1.13 0.22 3.09 0.01 0.00 0.15 0.70 1.26 0.86 -0.07
C3 1.19 1.37 2.17 0.00 0.11 0.26 -2.98 -4.02 -5.46 0.93
C4 1.78 0.68 0.67 0.01 -0.04 0.07 -3.91 8.26 1.85 0.12
C5 1.09 -0.36 0.09 0.12 0.07 0.08 -5.17 -6.13 -1.89 0.60
C6 1.77 -0.81 -1.25 0.15 0.11 0.03 -4.59 -4.52 4.73 0.52
C7 1.05 -2.14 -1.69 -0.04 0.11 0.07 2.29 -2.03 -4.90 0.33
O8 0.37 -3.01 -1.26 0.01 -0.05 -0.14 -1.17 0.75 2.68 0.21
C9 -0.53 -0.10 -0.24 -0.05 -0.06 -0.03 8.01 2.13 -1.44 0.24
C10 -1.40 -0.68 0.51 0.10 0.02 0.02 -4.24 -1.88 1.12 0.22
C11 -2.76 -0.29 0.25 0.07 0.03 -0.07 0.38 -7.98 6.49 0.33
C12 -2.84 0.71 -0.47 0.31 -0.01 0.08 -8.26 7.30 -6.20 1.56
C13 -1.87 1.43 -1.26 0.28 0.05 -0.01 -11.38 4.39 -2.25 1.47
C14 -0.74 0.96 -1.20 0.08 -0.04 -0.13 8.26 -3.40 2.09 -0.26
H15 1.65 2.30 2.20 -0.14 0.22 -0.09 1.26 1.22 1.49 0.02
H16 0.13 1.56 1.68 -0.05 -0.07 -0.07 1.55 -0.27 1.71 0.09
H17 2.70 0.46 0.72 -0.10 0.06 -0.06 6.93 -1.67 1.21 0.43
H18 1.83 1.61 -0.05 0.02 0.06 0.06 -0.49 -1.41 1.23 0.01
H19 0.94 -1.31 0.81 -0.04 -0.05 0.09 0.97 1.97 -1.47 0.13
H20 1.58 -0.20 -1.99 0.08 0.00 0.10 -0.55 3.46 -3.81 0.21
H21 2.72 -1.18 -1.23 0.02 -0.14 -0.08 3.08 -0.32 0.38 -0.04
H22 1.42 -2.61 -2.80 -0.03 -0.05 -0.04 0.01 2.32 1.68 0.09
H23 -1.27 -1.52 1.16 -0.02 -0.01 0.00 0.84 -0.22 0.42 0.01
H24 -3.59 -1.04 0.84 0.01 -0.20 -0.02 1.93 2.79 -2.05 0.25
H25 -4.12 1.03 -0.75 0.07 0.02 -0.07 3.90 -0.57 0.84 -0.10
H26 -2.38 2.26 -2.05 0.01 0.08 -0.13 1.94 -2.10 2.42 0.23
H27 0.11 1.47 -1.57 0.16 -0.05 0.05 0.90 0.05 -0.87 -0.05

Sum of the work: 7.59 eV. Energy above the relaxed shape: 7.91 eV